## Deprotonation enthalpies of CCC(=O)CCC(=O)c1ccc(C)cc1, calculated (gas phase, 298.15 K, ±3 kJ/mol)

ion formed	atom	deprotonation enthalpy (kJ/mol)
CCC(=O)C[CH-]C(=O)c1ccc(C)cc1	C	1476.1
CCC(=O)[CH-]CC(=O)c1ccc(C)cc1	C	1480.2
C[CH-]C(=O)CCC(=O)c1ccc(C)cc1	C	1503.3